## Computed reaction thermochemistry (gas phase, 298.15 K, ±0.6 kcal/mol)

reaction                                                                                           type                                                   ΔH (kcal/mol)  Gibbs energy of reaction (kcal/mol)  log10 K
O=CC1CCN(c2ccccc2)C1 + ClCl ⇌ O=CC1CCN(c2ccc(Cl)cc2)C1 + Cl                                        chlorination of the aromatic ring                      -29.3          -28.8                                21.1
O=CC1CCN(c2ccccc2)C1 + C ⇌ C=O + CC1CCN(c2ccccc2)C1                                                exchange of groups with methane                        9.8            8.6                                  -6.3
O=CC1CCN(c2ccccc2)C1 + CO ⇌ COC(O)C1CCN(c2ccccc2)C1                                                addition of methanol to the carbonyl group             -13.9          -0.2                                 0.2
O=CC1CCN(c2ccccc2)C1 + [H][H] ⇌ OCC1CCN(c2ccccc2)C1                                                hydrogenation of the C=O bond                          -17.9          -8.5                                 6.2
O=CN1CCC(O)C1 + OO ⇌ O=C(O)N1CCC(O)C1 + O                                                          oxidation of the C(=O)-H group with hydrogen peroxide  -83.6          -82.2                                60.3
O=CN1CCC(O)C1 ⇌ O=CN1CCC(=O)C1 + [H][H]                                                            loss of hydrogen from the alcohol                      15.7           6.7                                  -4.9
O=CN1CCC(O)C1 + ClCl ⇌ O=CN1CCC(O)(Cl)C1 + Cl                                                      chlorination of a saturated carbon                     -33.2          -32.2                                23.6
O=CN1CCC(O)C1 ⇌ O=CN1C=CCC1 + O                                                                    loss of water                                          7.5            -4.4                                 3.2
O=CN1CCCC1 + ClCl ⇌ O=CN1CCCC1Cl + Cl                                                              chlorination of a saturated carbon                     -33.2          -32.6                                23.9
O=CN1CCCC1 + OO ⇌ O=C(O)N1CCCC1 + O                                                                oxidation of the C(=O)-H group with hydrogen peroxide  -83.7          -82.3                                60.3
O=CN1CCCC1 + ClCl ⇌ O=CN1CCC(Cl)C1 + Cl                                                            chlorination of a saturated carbon                     -30.1          -29.2                                21.4
O=[N+]([O-])C1CCN(Br)C1 + ClCl ⇌ O=[N+]([O-])C1CN(Br)CC1Cl + Cl                                    chlorination of a saturated carbon                     -25.8          -25.4                                18.6
O=[N+]([O-])C1CCN(Br)C1 + 3 [H][H] ⇌ NC1CCN(Br)C1 + 2 O                                            reduction of the nitro group with hydrogen             -104.0         -100.9                               74.0
O=[N+]([O-])C1CCN(Br)C1 + ClCl ⇌ O=[N+]([O-])C1(Cl)CCN(Br)C1 + Cl                                  chlorination of a saturated carbon                     -23.8          -23.2                                17.0
O=[N+]([O-])C1CCN(C2CC2)C1 + ClCl ⇌ O=[N+]([O-])C1CC(Cl)N(C2CC2)C1 + Cl                            chlorination of a saturated carbon                     -35.3          -34.7                                25.4
O=[N+]([O-])C1CCN(C2CC2)C1 + ClCl ⇌ O=[N+]([O-])C1CN(C2CC2)CC1Cl + Cl                              chlorination of a saturated carbon                     -27.5          -27.0                                19.8
O=[N+]([O-])C1CCN(C2CC2)C1 + [H][H] ⇌ CC(C)N1CCC([N+](=O)[O-])C1                                   opening of the three-membered ring with hydrogen       -37.1          -29.0                                21.2
O=[N+]([O-])C1CCN(C2CC2)C1 + [H][H] ⇌ CCCN1CCC([N+](=O)[O-])C1                                     opening of the three-membered ring with hydrogen       -35.0          -27.2                                20.0
O=[N+]([O-])C1CCN(Cc2ccccc2)C1 + ClCl ⇌ O=[N+]([O-])C1(Cl)CCN(Cc2ccccc2)C1 + Cl                    chlorination of a saturated carbon                     -25.6          -24.6                                18.0
O=[N+]([O-])C1CCN(Cc2ccccc2)C1 + C ⇌ CN1CCC([N+](=O)[O-])C1 + Cc1ccccc1                            exchange of groups with methane                        4.3            1.1                                  -0.8
O=[N+]([O-])C1CCN(Cc2ccccc2)C1 + O[N+](=O)[O-] ⇌ O=[N+]([O-])c1ccc(CN2CCC([N+](=O)[O-])C2)cc1 + O  nitration of the aromatic ring with nitric acid        -30.4          -28.6                                21.0
O=[N+]([O-])C1CCN(Cc2ccccc2)C1 + ClCl ⇌ O=[N+]([O-])C1CCN(Cc2ccccc2)C1Cl + Cl                      chlorination of a saturated carbon                     -35.5          -34.8                                25.5
O=[N+]([O-])C1CCN(Cl)C1 + 3 [H][H] ⇌ NC1CCN(Cl)C1 + 2 O                                            reduction of the nitro group with hydrogen             -104.0         -100.8                               73.9
O=[N+]([O-])C1CCN(Cl)C1 + ClCl ⇌ O=[N+]([O-])C1CC(Cl)N(Cl)C1 + Cl                                  chlorination of a saturated carbon                     -30.3          -29.5                                21.6
O=[N+]([O-])C1CCN(Cl)C1 + ClCl ⇌ O=[N+]([O-])C1CN(Cl)CC1Cl + Cl                                    chlorination of a saturated carbon                     -25.6          -25.1                                18.4
O=[N+]([O-])C1CCN([N+](=O)[O-])C1 + 3 [H][H] ⇌ NC1CCN([N+](=O)[O-])C1 + 2 O                        reduction of the nitro group with hydrogen             -105.5         -102.6                               75.2
O=[N+]([O-])C1CCN([N+](=O)[O-])C1 + ClCl ⇌ O=[N+]([O-])N1CCC(Cl)([N+](=O)[O-])C1 + Cl              chlorination of a saturated carbon                     -23.9          -23.3                                17.1
O=[N+]([O-])C1CCN([N+](=O)[O-])C1 + ClCl ⇌ O=[N+]([O-])C1CCN([N+](=O)[O-])C1Cl + Cl                chlorination of a saturated carbon                     -28.3          -28.0                                20.5